**Bonds broken and formed (computed, gas phase, 298.15 K, bond dissociation enthalpies in kJ/mol, ±2 kJ/mol)**

C#CCOC(=O)C(O)OC + methane, C -> C#CCOC(C)=O + COCO: ΔH 11.2 kJ/mol
  broken: C-C in C#CCOC(=O)C(O)OC 372.9, C-H in methane, C 438.0
  formed: C-C in C#CCOC(C)=O 397.2, C-H in COCO 402.5

C=CC(O)C(=O)OCBr + water, O -> C=CC(O)C(=O)OCO + hydrogen bromide, Br: ΔH -9.7 kJ/mol
  broken: C-Br in C=CC(O)C(=O)OCBr 280.7, O-H in water, O 496.4
  formed: C-O in C=CC(O)C(=O)OCO 422.1, Br-H in hydrogen bromide, Br 364.7